Isomers (calculated, isolated molecules, 298.15 K, machine-learned potential, ±0.2 kcal/mol)

**C15H20N2O3S2**

isomer: relative enthalpy (kcal/mol)
- O=C(Oc1cnco1)[C@]12NC[C@@H]3CSCC[C@H]3[C@H]1CCCS2: 5.4
- O=C(Oc1cnco1)[C@]12NC[C@H]3CSCC[C@H]3[C@H]1CCCS2: 3.9
- O=C(Oc1cnco1)[C@]12NC[C@H]3CSCC[C@@H]3[C@@H]1CCCS2: 3.0
- O=C(Oc1cnco1)[C@]12NC[C@H]3CSCC[C@H]3[C@@H]1CCCS2: 0.0

**C9H9ClOS**

- C[S@](=O)/C=C\c1ccc(Cl)cc1: 4.0
- C[S@](=O)/C=C/c1ccc(Cl)cc1: 0.0

**C7H10N2O2**

- CC#C/C=N/OC(=O)CCN: 0.1
- CC#C/C=N\OC(=O)CCN: 0.0

**C10H7F3N4O**

- FC(F)(F)Oc1[nH]nnc1/C=N/c1ccccc1: 0.0
- FC(F)(F)Oc1[nH]nnc1/C=N\c1ccccc1: 3.3